Calculated proton affinities (isolated molecules, 298.15 K, ±2 kJ/mol):

CCc1cccc2ccc(SC)cc12

| ion formed | atom | proton affinity (kJ/mol) |
| --- | --- | --- |
| CCc1cccc2ccc([SH+]C)cc12 | S | 854.9 |

NCNCS

| ion formed | atom | proton affinity (kJ/mol) |
| --- | --- | --- |
| [NH3+]CNCS | N | 927.7 |
| NC[NH2+]CS | N | 926.2 |

O=C(O)Cc1ccnc(C(F)(F)F)n1

| ion formed | atom | proton affinity (kJ/mol) |
| --- | --- | --- |
| O=C(O)Cc1ccnc(C(F)(F)F)[nH+]1 | N | 891.0 |
| O=C(O)Cc1cc[nH+]c(C(F)(F)F)n1 | N | 871.5 |

CC(=O)NC1CNc2cc3ccccc3cc21

| ion formed | atom | proton affinity (kJ/mol) |
| --- | --- | --- |
| CC(=O)NC1C[NH2+]c2cc3ccccc3cc21 | N | 968.3 |

C=COC(Br)C=CCCl

| ion formed | atom | proton affinity (kJ/mol) |
| --- | --- | --- |
| C=C[OH+]C(Br)C=CCCl | O | 770.0 |

COc1cccnc1Br

| ion formed | atom | proton affinity (kJ/mol) |
| --- | --- | --- |
| COc1ccc[nH+]c1Br | N | 925.1 |
| C[OH+]c1cccnc1Br | O | 771.4 |

CSCC(=O)NO

| ion formed | atom | proton affinity (kJ/mol) |
| --- | --- | --- |
| CSCC(=[OH+])NO | O | 860.3 |
| C[SH+]CC(=O)NO | S | 836.9 |